**Bond dissociation enthalpy by substituent, computed (gas phase, 298.15 K, from a machine-learned potential, ±3 kJ/mol)**

| substituent | molecule | product | bond dissociation enthalpy (kJ/mol) |
| --- | --- | --- | --- |
| methylsulfonyl | COC(=O)c1cccc(C(=O)CS(C)(=O)=O)c1 | COC(=O)c1cc[c]c(C(=O)CS(C)(=O)=O)c1 + [H] | 471 |
| nitro | COC(=O)c1cccc(C(=O)C[N+](=O)[O-])c1 | COC(=O)c1cc[c]c(C(=O)C[N+](=O)[O-])c1 + [H] | 471 |
| amino | COC(=O)c1cccc(C(=O)CN)c1 | COC(=O)c1cc[c]c(C(=O)CN)c1 + [H] | 469 |
| tert-butyl | COC(=O)c1cccc(C(=O)CC(C)(C)C)c1 | COC(=O)c1cc[c]c(C(=O)CC(C)(C)C)c1 + [H] | 469 |
| methylthio | COC(=O)c1cccc(C(=O)CSC)c1 | COC(=O)c1cc[c]c(C(=O)CSC)c1 + [H] | 469 |